Vibrations, computed (isolated molecules, harmonic)

**C[Si](C)(C)CC(=C=O)C#N, C7H11NOSi**

Harmonic vibrations (cm^-1): 14, 45, 92, 121, 144, 152, 161, 175, 180, 205, 217, 222, 243, 315, 479, 499, 538, 602, 652, 662, 671, 679, 708, 715, 760, 779, 813, 867, 876, 881, 1129, 1210, 1213, 1291, 1294, 1303, 1383, 1445, 1457, 1458, 1460, 1471, 1471, 1477, 2190, 2268, 3027, 3028, 3031, 3031, 3084, 3110, 3110, 3112, 3112, 3113, 3123
Zero-point energy: 423.9 kJ/mol
Entropy at 298.15 K (vibrations below 60 cm^-1 counted as 60): 480.2 J/(mol K)
Rotational constants (GHz): 1.507, 0.764, 0.610

**C[Si](C)(C)CC(S)=C=O, C6H12OSSi**

Harmonic vibrations (cm^-1): 25, 44, 96, 136, 150, 154, 167, 185, 194, 213, 221, 230, 282, 300, 349, 527, 580, 598, 638, 670, 677, 705, 709, 730, 777, 806, 861, 872, 881, 951, 1046, 1168, 1212, 1286, 1290, 1296, 1358, 1435, 1458, 1461, 1461, 1471, 1472, 1478, 2173, 2649, 3021, 3026, 3026, 3027, 3079, 3106, 3108, 3110, 3111, 3112, 3113
Zero-point energy: 426.4 kJ/mol
Entropy at 298.15 K (vibrations below 60 cm^-1 counted as 60): 476.9 J/(mol K)
Rotational constants (GHz): 1.568, 0.741, 0.607